Computed positions (Å) and forces (eV/Å, ±0.009), a distorted molecule. Atoms in the order of the SMILES, hydrogens last

C=C[C@H]1C(=O)OC[C@@H]1SC

Energy above the relaxed shape: 6.498 eV

atom x y z Fx Fy Fz
C1 -2.501 -1.140 0.385 10.262 -13.345 -0.556
C2 -1.162 -1.805 0.474 -8.662 -2.260 0.458
C3 0.144 -1.191 0.452 -2.982 0.272 -5.223
C4 0.956 -1.980 -0.547 2.679 2.033 0.375
O5 1.033 -3.150 -0.650 0.086 -0.011 -0.723
O6 1.873 -1.004 -1.189 -1.841 -2.942 -0.519
C7 1.589 0.246 -0.711 0.533 1.787 3.724
C8 0.101 0.221 0.027 2.402 -1.985 -7.010
S9 -0.053 1.409 1.170 -1.151 3.514 1.463
C10 0.116 2.995 0.073 -15.601 -0.395 5.376
H11 -3.291 -1.624 0.556 -5.944 -3.660 1.044
H12 -2.373 -0.293 0.399 1.060 15.783 -0.197
H13 -1.319 -2.971 0.704 1.097 2.621 -0.681
H14 0.395 -1.318 1.368 3.040 -0.785 6.013
H15 1.630 1.063 -1.462 0.187 -0.797 0.314
H16 2.357 0.410 0.193 -1.446 0.358 -1.932
H17 -0.533 0.178 -1.006 0.482 0.741 2.568
H18 -0.613 2.949 -0.733 0.579 -0.307 -0.282
H19 -0.334 3.848 0.776 1.450 -1.803 -1.400
H20 0.975 3.024 -0.058 13.769 1.180 -2.815